# Enthalpies of homolysis (computed, gas phase, 298.15 K, ±3 kJ/mol)

## C=CC(NC=CCc1ccccc1)C1CC1

bond	radicals formed	enthalpy of homolysis (kJ/mol)
C-H	C=CC(NC=CCc1cc[c]cc1)C1CC1 + [H]	472
C-H	C=CC(NC=CCc1[c]cccc1)C1CC1 + [H]	471
C-H	C=CC(NC=CCc1c[c]ccc1)C1CC1 + [H]	470
C-H	[CH]=CC(NC=CCc1ccccc1)C1CC1 + [H]	467
C-H	C=CC(NC=[C]Cc1ccccc1)C1CC1 + [H]	465
C-H	C=CC(NC=CCc1ccccc1)C1[CH]C1 + [H]	459
C-H	C=[C]C(NC=CCc1ccccc1)C1CC1 + [H]	459
C-H	C=CC(N[C]=CCc1ccccc1)C1CC1 + [H]	451
C-H	C=CC(NC=CCc1ccccc1)[C]1CC1 + [H]	451
C-N	C=CC([NH])C1CC1 + [CH]=CCc1ccccc1	426
C-C	[CH]=C + [CH](NC=CCc1ccccc1)C1CC1	388
C-C	[CH]=CNC(C=C)C1CC1 + [CH2]c1ccccc1	384
C-C	[CH2]C=CNC(C=C)C1CC1 + [c]1ccccc1	362
N-H	C=CC([N]C=CCc1ccccc1)C1CC1 + [H]	354
C-H	C=CC(NC=C[CH]c1ccccc1)C1CC1 + [H]	338
C-H	C=C[C](NC=CCc1ccccc1)C1CC1 + [H]	333
C-C	C=C[CH]NC=CCc1ccccc1 + [CH]1CC1	322
C-N	C=C[CH]C1CC1 + [NH]C=CCc1ccccc1	232

## CS(=O)(=O)C1NCC2OCCC21C(F)F

bond	radicals formed	enthalpy of homolysis (kJ/mol)
C-F	CS(=O)(=O)C1NCC2OCCC21[CH]F + [F]	505
C-H	[CH2]S(=O)(=O)C1NCC2OCCC21C(F)F + [H]	439
C-H	CS(=O)(=O)C1NCC2OCCC21[C](F)F + [H]	431
C-H	CS(=O)(=O)C1NCC2OC[CH]C21C(F)F + [H]	415
C-H	CS(=O)(=O)C1NC[C]2OCCC21C(F)F + [H]	409
N-H	CS(=O)(=O)C1[N]CC2OCCC21C(F)F + [H]	409
C-H	CS(=O)(=O)C1N[CH]C2OCCC21C(F)F + [H]	405
C-H	CS(=O)(=O)C1NCC2O[CH]CC21C(F)F + [H]	404
C-C	CS(=O)(=O)C1NCC2OCC[C]21 + F[CH]F	403
C-H	CS(=O)(=O)[C]1NCC2OCCC12C(F)F + [H]	368
C-S	[CH3] + O=[S](=O)C1NCC2OCCC21C(F)F	279
C-S	C[S](=O)=O + FC(F)C12[CH]NCC1OCC2	270